## Vibrations, calculated (isolated molecules, harmonic)

### CC(=O)CC(=O)OC(=O)CC(F)F, C7H8F2O4

Vibrational wavenumbers, cm⁻¹: 22, 31, 48, 73, 96, 108, 123, 134, 203, 255, 281, 328, 367, 407, 463, 488, 543, 548, 563, 583, 678, 764, 826, 852, 886, 907, 982, 986, 1055, 1087, 1102, 1145, 1171, 1191, 1203, 1247, 1268, 1352, 1356, 1402, 1404, 1438, 1446, 1465, 1473, 1486, 1780, 1825, 1843, 3046, 3077, 3079, 3118, 3126, 3136, 3142, 3169
Zero-point energy: 395.8 kJ/mol
Entropy at 298.15 K (vibrations below 60 cm^-1 counted as 60): 493.0 J/(mol K)
Rotational constants (GHz): 1.323, 0.435, 0.373

### CC(=O)CC(=O)OC(=O)CCC(=O)O, C8H10O6

Vibrational wavenumbers, cm⁻¹: 36, 45, 69, 87, 101, 114, 132, 142, 158, 170, 221, 249, 312, 371, 416, 464, 484, 512, 549, 561, 583, 616, 651, 704, 723, 819, 836, 879, 885, 901, 965, 990, 1012, 1046, 1059, 1135, 1172, 1185, 1202, 1249, 1258, 1280, 1347, 1355, 1370, 1399, 1413, 1452, 1470, 1471, 1479, 1487, 1774, 1806, 1819, 1889, 3046, 3066, 3070, 3070, 3122, 3128, 3131, 3139, 3166, 3721
Zero-point energy: 475.7 kJ/mol
Entropy at 298.15 K (vibrations below 60 cm^-1 counted as 60): 507.2 J/(mol K)
Rotational constants (GHz): 0.887, 0.676, 0.448

### CC(=O)CC(=O)OC(=O)CCN, C7H11NO4

Vibrational wavenumbers, cm⁻¹: 27, 29, 37, 82, 97, 138, 142, 164, 202, 270, 308, 318, 321, 392, 457, 475, 537, 557, 568, 661, 701, 813, 841, 863, 882, 895, 916, 972, 992, 1044, 1055, 1128, 1148, 1175, 1199, 1207, 1257, 1272, 1361, 1387, 1398, 1402, 1415, 1437, 1452, 1474, 1486, 1497, 1663, 1779, 1810, 1841, 3043, 3045, 3062, 3073, 3091, 3111, 3115, 3128, 3168, 3506, 3591
Zero-point energy: 481.3 kJ/mol
Entropy at 298.15 K (vibrations below 60 cm^-1 counted as 60): 482.4 J/(mol K)
Rotational constants (GHz): 1.257, 0.751, 0.546

### CC(=O)CC(=O)OC(=O)CCl, C6H7ClO4

Vibrational wavenumbers, cm⁻¹: 31, 36, 65, 89, 100, 132, 156, 205, 283, 308, 318, 403, 469, 528, 543, 555, 665, 732, 795, 845, 854, 879, 948, 978, 993, 1054, 1146, 1176, 1198, 1210, 1261, 1343, 1360, 1402, 1437, 1455, 1473, 1486, 1778, 1840, 1852, 3044, 3076, 3093, 3118, 3129, 3156, 3170
Zero-point energy: 336.0 kJ/mol
Entropy at 298.15 K (vibrations below 60 cm^-1 counted as 60): 460.3 J/(mol K)
Rotational constants (GHz): 1.390, 0.639, 0.502